Geometry (computed, isolated molecules, Å, at the energy minimum)

32
C11H15BrFN3O
C 0.670 -0.425 -1.677
H -1.457 0.640 -0.476
Br -5.527 -0.451 4.372
H -0.441 1.169 1.751
N 2.803 1.447 -2.434
C -2.279 0.030 2.248
H 0.496 0.427 -3.626
C -0.936 0.217 1.556
C -0.416 -0.938 2.521
H -2.957 -1.925 4.638
C 1.413 1.883 -2.325
C -0.884 -0.104 0.086
H -0.081 -1.834 2.001
N -3.575 0.420 2.522
H -1.333 -1.088 -0.100
H 1.254 2.710 -3.015
C 3.073 0.312 -1.564
H 2.994 1.177 -3.391
H 0.346 -0.611 3.226
N -2.870 -1.238 3.911
H 2.978 0.636 -0.526
H -0.615 1.125 -2.458
H 4.097 -0.025 -1.721
C 0.406 0.766 -2.591
O 0.474 -0.108 -0.308
C -3.875 -0.381 3.516
H 0.034 -1.273 -1.955
F 2.327 -1.359 -3.064
H 1.269 2.270 -1.314
C -1.840 -0.953 3.047
H 2.326 -1.662 -1.073
C 2.127 -0.853 -1.777

Structure: F[C@H]1CNCC[C@@H]1OC[C@@H]1Cc2[nH]c(Br)nc21

18
C6H10OS
H -2.076 -1.512 0.580
H -0.183 1.011 -1.722
H -1.846 0.587 0.024
H -1.155 -3.093 0.442
C -0.921 1.067 0.334
H 1.012 -1.876 0.547
C -0.003 1.565 -0.803
H 1.798 -0.612 -1.660
H 0.021 2.631 -1.014
C 0.110 -1.292 0.397
O -0.519 -1.543 -0.868
C 0.213 0.138 0.829
C 1.198 0.986 -0.033
H -1.145 1.843 1.063
S 2.555 0.214 -0.927
H 0.422 0.157 1.900
H 1.673 1.748 0.584
C -1.154 -2.018 0.326

Structure: S[C@H]1CC[C@H]1[C@H]1CO1

18
C6H10OS
H 1.490 0.397 -0.373
H 1.041 1.555 1.786
H -0.701 1.254 1.580
H -1.321 0.873 -3.090
H -1.084 -1.078 0.306
H -0.083 2.138 -1.321
H -0.221 -0.978 2.632
C 0.440 0.408 -0.074
O -1.792 0.936 -1.016
H -1.045 -0.694 -2.168
H 1.948 -2.180 -0.224
S 0.654 -2.476 -0.401
H 1.443 -0.901 2.016
C 0.299 0.862 1.399
C -1.103 0.387 -2.148
C -0.375 1.113 -1.111
C 0.001 -0.998 0.386
C 0.408 -0.619 1.822

Structure: S[C@H]1CC[C@@H]1[C@H]1CO1

18
C6H10OS
H -0.915 1.492 -0.408
H 0.006 -0.750 1.435
H 2.239 -0.260 0.440
C -0.022 -0.304 0.439
C 1.364 0.249 0.043
H 1.028 -2.039 -1.479
H -1.749 -1.507 -0.187
H 1.445 0.341 -1.039
H -2.751 1.285 1.341
C 0.962 1.594 0.690
O -0.684 -0.848 -1.887
H 1.254 1.629 1.740
S -1.594 1.669 1.892
C -0.055 -2.059 -1.455
C -0.755 -1.203 -0.501
H -0.523 -2.968 -1.810
C -0.509 1.161 0.546
H 1.259 2.517 0.200

Structure: S[C@H]1CC[C@@H]1[C@@H]1CO1

27
C9H15NO2
C -0.785 -4.023 -0.694
C -0.058 -0.624 0.905
H 0.181 -4.504 -0.603
C 0.904 -1.058 -1.320
O -0.675 3.186 -0.832
C 0.310 -1.762 -0.071
C -0.297 3.056 0.320
H 1.119 1.096 -1.740
O -1.329 -3.536 0.538
C -0.157 4.231 1.256
C 1.114 0.398 -0.906
H 1.039 -2.429 0.389
H 0.183 -1.104 -2.139
H 0.715 -0.531 1.672
N 0.025 1.843 0.839
H 2.049 0.512 -0.352
H 0.616 4.891 0.869
H 1.815 -1.539 -1.668
H -1.499 -4.509 -1.347
H -1.701 -2.047 -0.913
H -1.006 -0.800 1.411
H -1.095 4.782 1.259
H -0.972 0.699 -0.543
C -0.055 0.637 0.047
H 0.096 3.942 2.273
C -0.887 -2.589 -0.436
H 0.351 1.784 1.786

Structure: CC(=O)N[C@H]1CC[C@H]([C@H]2CO2)C1

27
C9H15NO2
H -1.946 -2.472 1.117
C 0.025 0.150 0.591
O 1.941 1.872 -0.382
C -0.665 -0.760 1.597
H 1.659 -2.469 -2.456
H -1.560 -0.260 1.979
N 0.264 1.488 1.078
H -0.449 0.445 -1.538
C -0.381 -2.205 -1.666
H -0.362 1.884 1.755
C -1.056 -1.973 0.743
H 1.303 -0.774 -1.850
H -2.278 -1.564 -1.030
H -0.247 -2.706 0.756
C -1.246 -1.431 -0.704
H 2.356 3.894 1.271
C -0.896 0.059 -0.624
H -0.033 -1.018 2.445
H -0.537 -3.280 -1.638
C 1.314 3.681 1.050
H 0.713 3.840 1.944
H -1.795 0.645 -0.420
H 0.989 4.373 0.275
C 1.214 2.276 0.511
O -0.246 -1.690 -2.988
C 0.919 -1.740 -2.153
H 1.000 -0.265 0.334

Structure: CC(=O)N[C@H]1CC[C@H]([C@@H]2CO2)C1